Calculated electron affinities of radicals (gas phase, 298.15 K, from a machine-learned potential, ±3 kJ/mol)

radical: anion, electron affinity (kJ/mol)
CC(=O)[C](N)C(=O)NCc1ccc([N+](=O)[O-])cc1: CC(=O)[C-](N)C(=O)NCc1ccc([N+](=O)[O-])cc1, 214.0
[CH2]C(=O)C(N)C(=O)NCc1ccc([N+](=O)[O-])cc1: [CH2-]C(=O)C(N)C(=O)NCc1ccc([N+](=O)[O-])cc1, 259.4
CC(=O)C(N)C(=O)[N]Cc1ccc([N+](=O)[O-])cc1: CC(=O)C(N)C(=O)[N-]Cc1ccc([N+](=O)[O-])cc1, 368.6